Calculated conformers (gas phase, atoms numbered as in the SMILES, hydrogens last, ±0.1 kcal/mol)

C[S@@](=O)[N@@]1C[C@H]1C(=O)O

conformer: shape | energy above the lowest (kcal/mol)
1: C1-S2-N4-C5 -145°; C5-C6-C7-O8 -131°; C6-C7-O9-H16 7°; hydrogen bond O9-H···O3 1.63 Å | 0.00
2: C1-S2-N4-C5 -154°; C5-C6-C7-O8 152°; C6-C7-O9-H16 179° | 1.38
3: C1-S2-N4-C5 -158°; C5-C6-C7-O8 -36°; C6-C7-O9-H16 179° | 2.13
4: C1-S2-N4-C5 116°; C5-C6-C7-O8 19°; C6-C7-O9-H16 -179° | 3.23

16
C[S@@](=O)[N@@]1C[C@H]1C(=O)O conformer 1, 0.00 kcal/mol
C -1.62 -1.22 -0.85
S 0.10 -1.61 -0.56
O 0.87 -0.93 -1.63
N 0.21 -0.79 0.90
C 1.47 -0.13 1.21
C 0.22 0.67 1.10
C 0.06 1.78 0.08
O -0.36 2.84 0.48
O 0.42 1.61 -1.18
H -1.90 -1.72 -1.77
H -2.21 -1.59 -0.01
H -1.73 -0.14 -0.96
H 1.88 -0.35 2.19
H 2.18 -0.04 0.40
H -0.28 0.95 2.01
H 0.67 0.68 -1.40

16
C[S@@](=O)[N@@]1C[C@H]1C(=O)O conformer 2, 1.38 kcal/mol
C -0.33 -0.09 -2.30
S 0.78 -0.94 -1.18
O 1.74 0.07 -0.70
N -0.42 -1.22 0.01
C 0.09 -1.36 1.38
C -0.71 -0.17 1.00
C -0.11 1.21 0.92
O -0.54 2.06 0.20
O 0.86 1.41 1.82
H -0.70 0.80 -1.81
H -1.14 -0.77 -2.57
H 0.26 0.16 -3.18
H 1.15 -1.17 1.52
H -0.35 -2.16 1.95
H -1.76 -0.14 1.26
H 1.18 2.31 1.68

16
C[S@@](=O)[N@@]1C[C@H]1C(=O)O conformer 3, 2.13 kcal/mol
C -1.99 -1.05 0.30
S -0.30 -1.57 0.52
O 0.28 -1.70 -0.83
N 0.19 -0.11 1.24
C 1.63 0.17 1.19
C 0.69 1.00 0.41
C 0.76 0.96 -1.09
O 1.77 0.85 -1.73
O -0.45 1.19 -1.64
H -2.51 -1.88 -0.18
H -2.43 -0.85 1.27
H -2.01 -0.18 -0.34
H 2.24 -0.50 0.60
H 2.06 0.54 2.11
H 0.37 1.96 0.78
H -0.32 1.16 -2.60

16
C[S@@](=O)[N@@]1C[C@H]1C(=O)O conformer 4, 3.23 kcal/mol
C 0.68 -2.52 0.68
S 1.02 -0.78 0.44
O 1.88 -0.68 -0.74
N -0.60 -0.49 -0.13
C -1.43 0.40 0.69
C -0.88 0.88 -0.60
C 0.19 1.92 -0.53
O 0.87 2.16 0.44
O 0.30 2.58 -1.69
H 1.61 -2.98 1.03
H -0.10 -2.63 1.43
H 0.37 -2.93 -0.28
H -2.47 0.12 0.76
H -0.97 0.82 1.58
H -1.49 0.91 -1.48
H 1.02 3.22 -1.58

C[S@@](=O)[N@]1C[C@H]1C(=O)O

1: C1-S2-N4-C5 -89°; C5-C6-C7-O8 26°; C6-C7-O9-H16 179° | 0.00
2: C1-S2-N4-C5 -89°; C5-C6-C7-O8 -116°; C6-C7-O9-H16 7° | 0.63

16
C[S@@](=O)[N@]1C[C@H]1C(=O)O conformer 1, 0.00 kcal/mol
C 1.83 -1.98 -0.58
S 1.43 -0.30 -1.03
O 0.70 -0.39 -2.31
N 0.33 -0.11 0.27
C -1.05 -0.50 -0.00
C -0.68 0.94 0.02
C -1.03 1.75 1.22
O -1.19 1.31 2.33
O -1.16 3.05 0.91
H 2.53 -2.35 -1.31
H 2.26 -1.99 0.42
H 0.91 -2.57 -0.61
H -1.57 -0.91 0.85
H -1.26 -0.91 -0.98
H -0.64 1.46 -0.92
H -1.41 3.50 1.72

16
C[S@@](=O)[N@]1C[C@H]1C(=O)O conformer 2, 0.63 kcal/mol
C -2.47 0.30 0.66
S -0.89 0.06 1.47
O -0.83 -1.36 1.83
N 0.02 0.32 0.02
C 0.27 -0.87 -0.80
C 1.35 -0.28 0.04
C 2.43 0.54 -0.60
O 3.58 0.21 -0.59
O 2.00 1.66 -1.20
H -2.52 1.31 0.26
H -3.23 0.15 1.42
H -2.56 -0.45 -0.13
H 0.26 -0.69 -1.86
H -0.14 -1.80 -0.44
H 1.65 -0.85 0.91
H 1.06 1.75 -0.99

C[S@@](=O)[N@@]1C[C@@H]1C(C)(C)C

1: C1-S2-N4-C5 -156°; C5-C6-C7-C8 93° | 0.00
2: C1-S2-N4-C5 98°; C5-C6-C7-C8 94° | 3.39

C[S@@](=O)[N@@]1C[C@H]1CF

1: C1-S2-N4-C5 -151°; C5-C6-C7-F8 155° | 0.00
2: C1-S2-N4-C5 -156°; C5-C6-C7-F8 -98° | 1.37
3: C1-S2-N4-C5 114°; C5-C6-C7-F8 -88° | 3.97

16
C[S@@](=O)[N@@]1C[C@H]1CF conformer 1, 0.00 kcal/mol
C 1.81 0.03 1.34
S 1.67 0.04 -0.44
O 1.38 -1.34 -0.85
N 0.30 1.04 -0.47
C -0.60 0.86 -1.60
C -1.08 0.58 -0.22
C -1.44 -0.83 0.15
F -1.29 -0.99 1.53
H 1.94 1.05 1.69
H 2.69 -0.57 1.58
H 0.92 -0.42 1.77
H -0.90 1.77 -2.10
H -0.42 0.00 -2.23
H -1.67 1.34 0.28
H -2.49 -1.00 -0.08
H -0.81 -1.56 -0.34

16
C[S@@](=O)[N@@]1C[C@H]1CF conformer 2, 1.37 kcal/mol
C -0.23 1.09 -2.03
S 1.15 0.25 -1.26
O 1.67 1.18 -0.24
N 0.19 -0.97 -0.59
C 0.71 -1.66 0.59
C -0.52 -0.84 0.70
C -0.53 0.42 1.53
F -1.09 0.07 2.75
H -0.91 1.43 -1.26
H 0.19 1.94 -2.57
H -0.73 0.41 -2.72
H 0.65 -2.74 0.55
H 1.60 -1.24 1.05
H -1.47 -1.35 0.69
H -1.16 1.19 1.09
H 0.47 0.82 1.70

16
C[S@@](=O)[N@@]1C[C@H]1CF conformer 3, 3.97 kcal/mol
C 0.61 -0.70 -2.46
S 0.87 -0.70 -0.70
O 2.15 -0.02 -0.46
N -0.36 0.48 -0.43
C -1.53 -0.03 0.33
C -0.55 0.86 0.99
C 0.35 0.34 2.07
F -0.33 0.49 3.28
H 0.78 0.31 -2.82
H 1.33 -1.40 -2.89
H -0.41 -1.02 -2.67
H -1.50 -1.07 0.62
H -2.48 0.35 -0.01
H -0.80 1.91 1.09
H 0.57 -0.72 1.94
H 1.27 0.91 2.13

C[S@@](=O)[N@@]1C[C@H]1CO

1: C1-S2-N4-C5 -159°; C5-C6-C7-O8 11°; C6-C7-O8-H17 69°; hydrogen bond O8-H···O3 1.78 Å | 0.00
2: C1-S2-N4-C5 -168°; C5-C6-C7-O8 132°; C6-C7-O8-H17 -87°; hydrogen bond O8-H···O3 1.96 Å | 0.14
3: C1-S2-N4-C5 -150°; C5-C6-C7-O8 155°; C6-C7-O8-H17 69° | 3.57
4: C1-S2-N4-C5 -154°; C5-C6-C7-O8 -96°; C6-C7-O8-H17 73° | 4.15

17
C[S@@](=O)[N@@]1C[C@H]1CO conformer 1, 0.00 kcal/mol
C 0.14 -2.36 0.36
S -1.09 -1.13 0.77
O -0.53 -0.40 1.94
N -0.93 -0.30 -0.68
C -1.36 1.09 -0.79
C 0.06 0.73 -1.02
C 1.16 1.23 -0.09
O 0.72 1.83 1.10
H 1.09 -1.86 0.19
H -0.18 -2.90 -0.53
H 0.21 -3.02 1.21
H -1.56 1.62 0.13
H -2.02 1.31 -1.62
H 0.39 0.62 -2.04
H 1.69 2.00 -0.65
H 1.87 0.42 0.10
H 0.34 1.12 1.64

17
C[S@@](=O)[N@@]1C[C@H]1CO conformer 2, 0.14 kcal/mol
C 0.83 -1.70 1.42
S -0.79 -1.22 0.83
O -1.14 -0.01 1.61
N -0.26 -0.88 -0.73
C -1.11 -0.16 -1.66
C 0.17 0.44 -1.21
C 0.13 1.68 -0.35
O 0.96 1.61 0.79
H 0.72 -1.91 2.48
H 1.15 -2.59 0.89
H 1.51 -0.87 1.26
H -1.20 -0.63 -2.64
H -2.01 0.30 -1.27
H 1.04 0.35 -1.86
H -0.90 1.90 -0.06
H 0.49 2.51 -0.96
H 0.41 1.18 1.46

17
C[S@@](=O)[N@@]1C[C@H]1CO conformer 3, 3.57 kcal/mol
C 0.85 -1.67 1.30
S -0.14 -0.28 1.86
O 0.76 0.89 1.89
N -1.17 -0.28 0.50
C -1.72 1.02 0.12
C -0.82 0.30 -0.81
C 0.53 0.85 -1.17
O 1.44 -0.16 -1.58
H 1.57 -1.86 2.09
H 0.20 -2.53 1.16
H 1.35 -1.39 0.38
H -2.78 1.05 -0.04
H -1.28 1.88 0.62
H -1.30 -0.26 -1.61
H 0.98 1.34 -0.31
H 0.39 1.58 -1.97
H 1.15 -0.51 -2.42

17
C[S@@](=O)[N@@]1C[C@H]1CO conformer 4, 4.15 kcal/mol
C -0.43 1.95 -1.47
S 1.09 1.41 -0.68
O 0.96 1.79 0.74
N 0.80 -0.23 -0.95
C 1.42 -1.17 -0.01
C -0.06 -1.07 -0.10
C -0.87 -0.58 1.07
O -1.35 -1.69 1.81
H -0.42 1.60 -2.50
H -0.44 3.03 -1.43
H -1.27 1.54 -0.92
H 1.95 -1.99 -0.46
H 1.87 -0.73 0.88
H -0.57 -1.83 -0.68
H -0.30 0.12 1.69
H -1.77 -0.06 0.72
H -0.60 -2.07 2.29